Geometry, calculated (gas phase, Å, at the energy minimum)

N[C@@H](CO)c1snnc1[C@@](O)(Cl)COC(F)(F)F, C7H9ClF3N3O3S:

27
N[C@@H](CO)c1snnc1[C@@](O)(Cl)COC(F)(F)F
C 0.15 -1.22 -1.70
N 0.89 2.12 -0.11
F -3.74 1.66 1.54
Cl 2.16 0.28 2.07
H -0.55 -1.65 -0.98
H -1.27 -0.79 -3.11
H -0.44 0.52 3.20
C -0.40 0.99 2.22
C 0.60 0.78 -0.06
H -0.45 -2.16 -3.41
C 0.43 0.20 -1.29
H 0.70 -1.67 0.83
H 2.61 -1.45 -0.22
N 0.95 2.60 -1.30
F -2.78 1.55 3.47
H 2.15 -1.61 -2.37
N -0.35 -1.21 -3.07
O 0.06 -1.13 1.33
C -2.59 1.81 2.17
C 0.50 0.17 1.31
F -2.22 3.09 2.09
H -0.02 2.01 2.29
H 1.21 -3.06 -2.01
S 0.67 1.41 -2.45
C 1.43 -2.05 -1.68
O 1.97 -2.15 -0.37
O -1.69 0.98 1.61

Rotational constants (GHz): 0.473, 0.239, 0.213

N[C@@H](COc1cccnc1)c1ncnc2ccccc12, C15H14N4O:

34
N[C@@H](COc1cccnc1)c1ncnc2ccccc12
H 2.06 1.13 2.15
H 0.07 1.58 0.89
C -1.30 0.14 -0.95
O 0.38 -1.02 1.66
C 1.64 -0.78 1.21
C 2.18 -1.76 0.37
C -1.96 -0.88 -3.07
H -4.79 -0.51 0.31
N -1.42 2.14 2.21
H -0.44 -0.98 -4.56
N -3.54 -0.71 -1.30
C -3.79 -0.33 -0.07
C 2.42 0.33 1.51
H 0.34 0.48 3.11
H 4.33 1.26 1.16
C -0.00 0.35 -1.48
H 1.29 0.10 -3.15
C 0.29 -0.05 -2.75
N 3.39 -1.69 -0.16
H -2.73 -1.35 -3.67
C -0.78 1.13 1.39
C -0.69 -0.67 -3.56
H -1.56 2.99 1.67
H 5.12 -0.57 -0.33
C -1.71 0.49 0.37
C -2.28 -0.48 -1.76
H -1.14 -0.43 2.82
N -2.93 0.26 0.79
H 1.58 -2.63 0.13
C -0.28 0.03 2.34
C 4.13 -0.61 0.13
C 3.69 0.41 0.95
H 0.77 0.81 -0.87
H -2.34 1.81 2.47

Rotational constants (GHz): 0.529, 0.295, 0.217

N[C@@H](C[P@@](CO)c1ccncc1Br)C(F)(F)F, C9H11BrF3N2OP:

28
N[C@@H](C[P@@](CO)c1ccncc1Br)C(F)(F)F
C 2.19 0.66 0.47
C 1.05 -2.04 -0.36
H 1.12 3.16 3.11
C 1.42 2.44 2.36
C 1.06 0.33 1.23
C -1.43 -0.77 0.29
F -3.35 0.92 -1.05
P 0.18 -1.27 1.08
H 1.06 -1.38 -1.23
N -0.50 0.61 -1.53
H -1.13 -1.36 -1.76
N 2.49 2.75 1.62
C 0.70 1.26 2.20
H -0.56 0.85 -2.51
O 0.35 -3.21 -0.74
F -2.88 0.09 -2.98
H -1.80 0.09 0.85
H 0.36 -3.83 -0.01
H -2.12 -1.59 0.48
F -3.67 -1.18 -1.43
H -0.72 1.44 -0.99
C -2.84 -0.16 -1.66
C -1.42 -0.47 -1.20
H 3.73 2.11 0.11
H 2.08 -2.26 -0.08
Br -0.76 0.96 3.36
C 2.86 1.85 0.70
H 2.54 0.01 -0.32

Rotational constants (GHz): 0.426, 0.217, 0.195